Distorted molecules: calculated positions (Å) and forces (kcal/mol/Å, ±0.2); atoms in the order of the SMILES, hydrogens last

NC[C@@H](CO)CCCl:

Energy above the relaxed shape: 233.9 kcal/mol

20
positions, forces
N 0.444 0.950 1.599 352.6 -35.8 -23.3
C 0.910 0.851 0.180 57.0 71.3 -34.2
C 0.588 -0.478 -0.389 -74.6 53.1 -141.2
C 0.911 -1.727 0.278 168.1 109.5 -175.9
O 0.646 -1.782 1.446 -106.8 -45.1 297.3
C -0.865 -0.453 -0.717 -79.7 -129.0 162.8
C -1.671 0.437 -1.365 -170.5 -103.7 381.9
Cl -2.121 2.088 -0.331 10.9 -19.5 -10.8
H 1.197 1.795 2.013 -66.6 -76.0 -25.1
H -0.311 1.316 1.710 -266.8 124.8 23.9
H 2.054 0.941 0.067 -35.5 -0.1 25.0
H 0.640 1.950 -0.688 3.2 -78.4 60.3
H 0.732 -0.451 -1.540 48.9 -7.5 36.0
H 0.989 -2.482 -0.363 -53.4 -98.5 -53.9
H 2.023 -1.710 0.172 29.3 16.6 3.8
H 0.441 -0.965 1.972 13.2 -13.9 -34.4
H -1.242 -1.501 -1.083 20.6 34.3 14.5
H -1.472 -0.390 0.483 32.1 -18.3 -68.8
H -2.695 0.251 -1.511 -26.9 -35.5 9.5
H -1.501 0.829 -2.048 144.9 252.0 -447.6

Bond to hydrogen, length, relaxed length, force on H away from its neighbour:
N1–H9 1.205 1.011 -103.5
N1–H10 0.846 1.013 295.1
C2–H11 1.153 1.091 -37.7
C2–H12 1.426 1.094 -97.7
C3–H13 1.160 1.096 -29.8
C4–H14 0.993 1.091 105.4
C4–H15 1.117 1.097 29.1
O5–H16 0.993 0.970 -32.4
C6–H17 1.172 1.094 -41.8
C6–H18 1.346 1.090 -76.7
C7–H19 1.051 1.085 31.2
C7–H20 0.806 1.087 532.7

CC(C)CC(=O)CCO:

Energy above the relaxed shape: 40.3 kcal/mol

23
positions, forces
C 0.698 -2.998 0.039 -18.4 46.6 169.0
C 0.767 -1.517 0.550 -18.4 -14.2 -64.5
C 0.340 -1.406 1.962 67.9 88.1 25.5
C -0.197 -0.678 -0.377 39.1 -23.3 -29.9
C -0.006 0.799 -0.266 -55.8 -2.1 -54.0
O 0.928 1.286 0.260 59.9 28.0 42.3
C -1.004 1.687 -1.027 -72.3 -21.2 75.6
C -0.848 3.182 -0.820 66.8 -35.2 -8.8
O 0.450 3.544 -1.467 20.8 -23.1 56.4
H 0.893 -3.100 -0.889 42.2 -15.7 -145.3
H -0.308 -3.273 0.194 -29.6 -17.6 4.5
H 1.318 -3.586 0.722 0.0 -5.0 -11.2
H 1.804 -1.200 0.423 -5.9 9.2 0.9
H -0.636 -1.670 2.142 -49.1 -23.2 10.0
H 0.432 -0.246 2.275 -5.2 -57.9 -12.6
H 1.082 -1.917 2.576 -10.6 -4.2 7.1
H -0.024 -0.917 -1.497 3.9 8.8 35.2
H -1.224 -0.975 -0.300 -15.8 -2.2 14.0
H -2.077 1.383 -0.521 50.8 14.0 -27.3
H -1.090 1.364 -2.019 0.7 -5.8 -36.0
H -0.779 3.299 0.280 -7.2 16.4 -15.7
H -1.628 3.705 -1.348 -1.3 10.6 6.0
H 1.206 3.117 -0.870 -62.6 28.8 -41.0

Bond to hydrogen, length, relaxed length, force on H away from its neighbour:
C1–H10 0.954 1.090 151.7
C1–H11 1.054 1.093 33.5
C1–H12 1.094 1.091 -4.3
C2–H13 1.092 1.091 -3.0
C3–H14 1.027 1.093 54.4
C3–H15 1.205 1.088 -59.4
C3–H16 1.090 1.089 -1.2
C4–H17 1.158 1.096 -35.3
C4–H18 1.072 1.094 16.8
C7–H19 1.225 1.094 -59.3
C7–H20 1.047 1.094 35.8
C8–H21 1.108 1.093 -14.3
C8–H22 1.077 1.088 3.1
O9–H23 1.054 0.961 -79.8